Electron affinities of radicals (computed, gas phase, 298.15 K, from a machine-learned potential, ±1.8 kJ/mol):

radical: anion, electron affinity (kJ/mol)
- C=CCOC=CCC[O]: C=CCOC=CCC[O-], 192
- O=C(O)[CH]C=CCl: O=C(O)[CH-]C=CCl, 202
- [CH2]S(=O)C=CCBr: [CH2-]S(=O)C=CCBr, 206
- CCSC1CCCC1[O]: CCSC1CCCC1[O-], 213
- [O]C(=O)CC=CCl: O=C([O-])CC=CCl, 355